# Calculated bonds broken and formed (isolated molecules, 298.15 K, bond dissociation enthalpies in kJ/mol, ±2 kJ/mol)

COCC(=O)CC#N + O (water) → COCO + N#CCC=O
Broken: C-C in COCC(=O)CC#N 342, O-H in O (water) 496
Formed: C-O in COCO 409, C-H in N#CCC=O 380
ΔH = 838 - 789 = 49 kJ/mol